# Enthalpies of isomers (calculated, gas phase, 298.15 K)

## C9H20N2O3S2 (±3 kJ/mol)

isomer: enthalpy above the lowest of these (kJ/mol)
CS[C@@]1(S(N)(=O)=O)CCC[C@H]1[C@H](C)CNO: 40
CC(C)N(C)[C@@H]1CSC[C@H]1OCS(N)(=O)=O: 0

## C11H15FNO2PS (±1.1 kJ/mol)

C[P@@](CO)c1ncsc1C(=O)[C@@H]1CC[C@H](F)C1: 8
C[P@@](CO)c1ncsc1C(=O)[C@H]1CC[C@@H](F)C1: 4
C[P@@](CO)c1ncsc1C(=O)[C@@H]1CC[C@@H](F)C1: 1
C[P@@](CO)c1ncsc1C(=O)[C@H]1CC[C@H](F)C1: 0